Tautomers (calculated, gas phase, 298.15 K, ±0.6 kcal/mol)

{"tautomer_a": "COC(=O)CC=NCCN", "tautomer_b": "COC(=O)C=CNCCN", "delta_h_a_to_b_kcal_per_mol": -5.7, "delta_g_a_to_b_kcal_per_mol": -5.4}
{"tautomer_a": "COC(=O)CC=NCCN", "tautomer_b": "COC(O)=CC=NCCN", "delta_h_a_to_b_kcal_per_mol": 7.4, "delta_g_a_to_b_kcal_per_mol": 7.8}
{"tautomer_a": "CC(=O)Oc1c[nH]c2cc(C(F)(F)F)ccc12", "tautomer_b": "C=C(O)Oc1c[nH]c2cc(C(F)(F)F)ccc12", "delta_h_a_to_b_kcal_per_mol": 27.9, "delta_g_a_to_b_kcal_per_mol": 28.2}
{"tautomer_a": "Cc1nc2ccc(C(C)(C)C)cc2[nH]1", "tautomer_b": "Cc1nc2cc(C(C)(C)C)ccc2[nH]1", "delta_h_a_to_b_kcal_per_mol": 0.1, "delta_g_a_to_b_kcal_per_mol": 0.1}
{"tautomer_a": "Cc1nc2ccc(C(C)(C)C)cc2[nH]1", "tautomer_b": "C=C1Nc2ccc(C(C)(C)C)cc2N1", "delta_h_a_to_b_kcal_per_mol": 20.8, "delta_g_a_to_b_kcal_per_mol": 20.8}